Geometry and vibrations (computed, isolated molecules, Å, at the energy minimum)

**CO[C@@](O)(CC1CC1)C1CC1, C9H16O2**

Harmonic vibrations (cm^-1): 69, 84, 86, 138, 151, 193, 203, 230, 302, 313, 347, 381, 417, 433, 492, 573, 615, 728, 780, 797, 822, 836, 844, 872, 917, 957, 964, 977, 1020, 1050, 1055, 1072, 1074, 1087, 1105, 1130, 1136, 1141, 1145, 1186, 1201, 1209, 1222, 1225, 1234, 1242, 1295, 1341, 1368, 1434, 1447, 1462, 1472, 1474, 1490, 1510, 1516, 1520, 1526, 3025, 3046, 3088, 3100, 3141, 3143, 3146, 3150, 3155, 3167, 3173, 3226, 3240, 3241, 3254, 3806
Zero-point energy: 628 kJ/mol
Entropy at 298.15 K (vibrations below 60 cm^-1 counted as 60): 443.6 J/(mol K)
Rotational constants (GHz): 1.424, 0.921, 0.719

27
CO[C@@](O)(CC1CC1)C1CC1
H -1.347 0.686 2.516
H 3.165 0.051 -2.254
C -2.004 -0.261 -0.985
O -0.431 0.798 2.244
H -3.688 0.586 0.204
C -2.813 -0.042 0.264
C 1.038 0.702 -2.166
H -1.543 -1.228 -1.101
C 1.035 0.658 0.431
H 0.987 1.743 0.320
H -1.475 1.682 -0.083
H 1.576 -1.837 1.362
C 2.474 0.683 -1.717
H 0.291 -2.827 2.076
H 2.896 1.606 -1.347
H 0.734 -1.281 2.828
C -1.468 0.616 0.100
O -0.391 -1.213 1.085
H 1.397 -1.054 -0.894
C 1.413 0.027 -0.880
H 0.503 1.638 -2.095
C -0.312 0.192 0.972
H 0.760 0.084 -3.006
H -2.876 -0.874 0.949
C 0.616 -1.809 1.883
H 1.793 0.461 1.191
H -2.331 0.217 -1.896

**CO[C@@](O)(CC1CC1)[C@@H]1CO1, C8H14O3**

Harmonic vibrations (cm^-1): 59, 80, 99, 128, 142, 196, 222, 260, 286, 324, 348, 383, 435, 485, 558, 587, 661, 747, 785, 818, 836, 854, 887, 917, 941, 979, 1001, 1040, 1056, 1076, 1092, 1112, 1148, 1158, 1173, 1177, 1183, 1186, 1205, 1206, 1226, 1233, 1276, 1280, 1348, 1394, 1432, 1459, 1472, 1481, 1482, 1505, 1519, 1524, 1527, 3024, 3048, 3092, 3099, 3120, 3137, 3145, 3148, 3171, 3182, 3219, 3224, 3239, 3735
Zero-point energy: 566 kJ/mol
Entropy at 298.15 K (vibrations below 60 cm^-1 counted as 60): 440.0 J/(mol K)
Rotational constants (GHz): 1.615, 0.836, 0.687

25
CO[C@@](O)(CC1CC1)[C@@H]1CO1
O 1.184 0.223 -1.913
H -0.969 -1.412 0.050
C 0.212 1.551 2.725
H 0.957 -2.998 0.384
H -1.301 1.425 1.130
H 1.116 -0.609 -2.399
H 1.634 0.711 0.554
H 0.644 -0.603 2.419
H -1.061 -0.261 2.959
H -1.819 -0.907 -2.329
H -2.493 0.684 -2.736
O -1.016 0.764 -1.372
H -0.436 2.150 3.345
C -0.163 0.113 2.491
H 2.078 -1.800 -0.456
C 0.661 1.077 0.221
C -1.579 0.142 -2.514
O 0.262 -2.236 -1.476
H -0.908 0.211 -3.370
C -0.296 1.120 1.381
H 0.808 2.074 -0.196
C 1.071 -2.159 -0.290
C 0.195 0.196 -0.925
H 1.264 1.785 2.805
C -0.044 -1.242 -0.487

**CO[C@@](O)(CC1CC1)[C@H]1CO1, C8H14O3**

Harmonic vibrations (cm^-1): 64, 80, 95, 112, 138, 177, 217, 273, 278, 322, 342, 394, 425, 443, 464, 599, 652, 769, 792, 820, 842, 870, 886, 914, 949, 982, 1003, 1034, 1055, 1081, 1085, 1110, 1137, 1156, 1169, 1182, 1186, 1188, 1210, 1222, 1229, 1250, 1278, 1305, 1313, 1383, 1428, 1471, 1474, 1477, 1484, 1503, 1518, 1524, 1528, 3027, 3050, 3101, 3102, 3122, 3136, 3137, 3149, 3149, 3180, 3226, 3227, 3242, 3793
Zero-point energy: 565 kJ/mol
Entropy at 298.15 K (vibrations below 60 cm^-1 counted as 60): 443.7 J/(mol K)
Rotational constants (GHz): 1.745, 0.767, 0.635

25
CO[C@@](O)(CC1CC1)[C@H]1CO1
C -0.477 0.305 0.199
O -0.683 2.517 -0.931
H -0.384 2.966 1.120
H -2.507 0.644 1.994
H -0.870 -0.809 -1.572
H 0.496 0.303 -1.694
O -1.258 -0.629 0.916
H 0.560 -2.306 -0.059
H -2.307 1.206 -0.581
C -1.335 1.490 -0.193
H 2.100 -3.096 -1.837
H 2.770 -0.260 -0.801
O 0.593 0.778 0.969
H 1.868 -1.533 -2.742
C 0.953 -1.553 -0.728
C -1.769 -0.145 2.148
C 1.893 -2.038 -1.788
H 1.291 0.117 0.911
C 2.436 -1.271 -0.615
C 0.007 -0.427 -1.047
H -2.250 -0.991 2.630
H -2.007 3.495 0.414
C -1.161 2.820 0.384
H 3.009 -1.815 0.121
H -0.969 0.232 2.783

**CO[C@@](O)(CC1CC1)OC(F)(F)F, C7H11F3O3**

Harmonic vibrations (cm^-1): 50, 58, 71, 81, 104, 137, 195, 211, 246, 283, 331, 340, 364, 376, 424, 446, 472, 538, 621, 637, 699, 723, 792, 819, 823, 845, 881, 924, 955, 993, 1041, 1052, 1065, 1089, 1125, 1154, 1186, 1197, 1209, 1212, 1215, 1228, 1241, 1260, 1309, 1319, 1326, 1405, 1442, 1474, 1478, 1485, 1502, 1519, 1525, 3059, 3074, 3128, 3136, 3139, 3151, 3168, 3182, 3228, 3245, 3791
Zero-point energy: 489 kJ/mol
Entropy at 298.15 K (vibrations below 60 cm^-1 counted as 60): 480.8 J/(mol K)
Rotational constants (GHz): 1.199, 0.552, 0.452

24
CO[C@@](O)(CC1CC1)OC(F)(F)F
C -2.386 1.273 0.835
C 0.942 -2.925 -0.678
H 1.863 -3.469 -0.813
H 0.334 -1.032 1.629
O -0.403 1.006 -0.891
C 0.038 -0.862 0.595
H -0.944 -1.308 0.442
H 0.142 -3.485 -0.217
O -1.120 1.161 1.268
C -0.086 0.641 0.407
C 0.564 -1.918 -1.729
H 0.453 3.101 1.402
H -0.488 -1.823 -1.958
O 1.085 1.203 0.851
H -0.015 0.340 -1.468
H 0.958 2.932 -0.296
H 1.230 -1.791 -2.568
H 2.172 2.890 1.004
C 1.032 -1.465 -0.360
C 1.159 2.622 0.727
F -2.572 2.307 0.019
F -2.834 0.182 0.207
F -3.151 1.466 1.903
H 2.027 -1.046 -0.311

**CO[C@@](O)(CC1CCC1)C(N)=O, C8H15NO3**

Harmonic vibrations (cm^-1): 42, 78, 88, 106, 131, 168, 183, 204, 257, 290, 322, 342, 369, 392, 428, 517, 526, 550, 598, 627, 642, 734, 779, 784, 803, 881, 917, 939, 957, 989, 994, 1042, 1090, 1099, 1117, 1144, 1171, 1187, 1203, 1208, 1234, 1258, 1260, 1266, 1274, 1282, 1303, 1333, 1358, 1407, 1458, 1475, 1484, 1485, 1492, 1501, 1519, 1524, 1620, 1764, 3017, 3039, 3048, 3051, 3068, 3068, 3093, 3109, 3113, 3121, 3133, 3155, 3600, 3680, 3737
Zero-point energy: 611 kJ/mol
Entropy at 298.15 K (vibrations below 60 cm^-1 counted as 60): 466.2 J/(mol K)
Rotational constants (GHz): 1.658, 0.615, 0.550

27
CO[C@@](O)(CC1CCC1)C(N)=O
C 0.967 -0.138 -1.116
H -0.747 0.903 -1.987
O -0.128 1.977 1.429
C -0.740 0.959 1.150
H 0.680 0.881 -4.039
H 2.103 1.269 -3.055
C 1.289 -0.690 -2.522
H 1.247 0.702 2.022
C 0.315 1.084 -1.811
C -0.047 -0.420 1.203
H 0.676 -1.963 -0.021
H -1.754 -1.760 3.650
H -0.101 -1.118 3.801
C -1.045 -1.033 3.267
C 0.161 -1.014 -0.183
O 1.173 -0.248 1.847
H -2.556 1.784 0.772
H -1.448 -0.027 3.412
H 0.474 -1.322 -2.879
H 1.890 0.171 -0.624
O -0.876 -1.331 1.889
N -2.031 0.929 0.768
C 1.147 0.748 -3.066
H 0.439 2.061 -1.350
H -2.508 0.048 0.730
H -0.813 -1.240 -0.624
H 2.234 -1.211 -2.663